## Bonds broken and formed, computed (isolated molecules, 298.15 K, bond dissociation enthalpies in kJ/mol, machine-learned potential, ±3 kJ/mol)

N#Cc1ccc2nc(C(F)(F)F)[nH]c2c1 + Cl -> N#Cc1ccc2nc(Cl)[nH]c2c1 + FC(F)F
Broken: C-C in N#Cc1ccc2nc(C(F)(F)F)[nH]c2c1 459, Cl-H in Cl 431
Formed: C-Cl in N#Cc1ccc2nc(Cl)[nH]c2c1 413, C-H in FC(F)F 446
ΔH = 890 - 859 = 31 kJ/mol